Reaction enthalpies from bond strengths (computed, isolated molecules, 298.15 K, bond dissociation enthalpies in kJ/mol, ±1.9 kJ/mol)

C#CCCCSC + hydrogen sulfide, S -> C#CCCCS + methanethiol, CS
Broken: C-S in C#CCCCSC 306.5, S-H in hydrogen sulfide, S 380.5
Formed: C-S in C#CCCCS 315.4, S-H in methanethiol, CS 360.3
ΔH = 687.0 - 675.7 = 11.3 kJ/mol